# Electron affinities of radicals (calculated, isolated molecules, 298.15 K, from a machine-learned potential, ±3 kJ/mol)

radical,anion,electron affinity (kJ/mol)
CC(=O)OCOC(=O)c1cccc(C[NH])c1,CC(=O)OCOC(=O)c1cccc(C[NH-])c1,120
[CH2]C(=O)OCOC(=O)c1cccc(CN)c1,[CH2-]C(=O)OCOC(=O)c1cccc(CN)c1,212
[CH2]C(=O)OCOC(=O)c1cccc(C2CC2)c1,[CH2-]C(=O)OCOC(=O)c1cccc(C2CC2)c1,212
[CH2]C(=O)OCOC(=O)c1cccc(C=O)c1,[CH2-]C(=O)OCOC(=O)c1cccc(C=O)c1,226
[CH2]C(=O)OCOC(=O)c1cccc(O)c1,[CH2-]C(=O)OCOC(=O)c1cccc(O)c1,231
CC(=O)OCOC(=O)c1cccc([O])c1,CC(=O)OCOC(=O)c1cccc([O-])c1,259